Calculated isomers of C7H12F3N4OP (gas phase, 298.15 K, machine-learned potential, ±0.7 kcal/mol):

isomer,relative enthalpy (kcal/mol)
C[P@](CNOCN)c1cnn(C(F)(F)F)c1,52.1
CP(C)Nc1cnn([C@H](N)OC(F)(F)F)c1,0.0